# Electron affinities of radicals (calculated, gas phase, 298.15 K, ±2 kJ/mol)

{"radical": "O=Cc1ccc([S])cn1", "anion": "O=Cc1ccc([S-])cn1", "electron_affinity_kj_per_mol": 302}